Reaction enthalpies from bond strengths, calculated (isolated molecules, 298.15 K, bond dissociation enthalpies in kcal/mol, ±0.6 kcal/mol)

COC1CCN(C(C)(C)C)C(=O)C1 + S -> CC(C)(C)N1CCC(S)CC1=O + CO: ΔH -1.1 kcal/mol
  broken: C-O in COC1CCN(C(C)(C)C)C(=O)C1 85.8, S-H in S 90.9
  formed: C-S in CC(C)(C)N1CCC(S)CC1=O 73.1, O-H in CO 104.7